**Deprotonation enthalpies of C=CCC1NC1C, calculated (isolated molecules, 298.15 K, ±0.4 kcal/mol)**

| ion formed | atom | deprotonation enthalpy (kcal/mol) |
| --- | --- | --- |
| C=CCC1[N-]C1C | N | 383.9 |